**Conformers, computed (gas phase, atoms numbered as in the SMILES, hydrogens last, machine-learned potential, ±0.4 kJ/mol)**

CC(=O)O[C@H]1[C@@H]2C=CC=C[C@@H]21:

conformer	shape	energy above the lowest (kJ/mol)
1	C1-C2-O4-C5 -179°; C2-O4-C5-C6 88°	0.00
2	C1-C2-O4-C5 180°; C2-O4-C5-C6 -40°	14.16
3	C1-C2-O4-C5 5°; C2-O4-C5-C6 84°	20.56

CC(C)[C@@H]1[C@@H]2C=CC=C[C@@H]21:

conformer	shape	energy above the lowest (kJ/mol)
1	C1-C2-C4-C5 156°	0.00
2	C1-C2-C4-C5 -58°	33.20

CC(C)[C@H]1[C@@H]2C=CC=C[C@@H]21:

conformer	shape	energy above the lowest (kJ/mol)
1	C1-C2-C4-C5 82°	0.00
2	C1-C2-C4-C5 -49°	7.49

COC(=O)[C@@H]1[C@@H]2C=CC=C[C@@H]21:

conformer	shape	energy above the lowest (kJ/mol)
1	C1-O2-C3-O4 -1°; O2-C3-C5-C6 -71°	0.00
2	C1-O2-C3-O4 -180°; O2-C3-C5-C6 150°	27.83